**Calculated conformers (isolated molecules, atoms numbered as in the SMILES, hydrogens last, from a machine-learned potential, ±0.4 kJ/mol)**

**C=CC[C@H]1C(=O)NC(=O)[C@H]1CF**

conformer: shape | relative energy (kJ/mol)
1: C1-C2-C3-C4 126°; C2-C3-C4-C5 167°; C8-C10-C11-F12 59° | 0.0
2: C1-C2-C3-C4 -4°; C2-C3-C4-C5 167°; C8-C10-C11-F12 57° | 0.2
3: C1-C2-C3-C4 -115°; C2-C3-C4-C5 167°; C8-C10-C11-F12 59° | 4.4
4: C1-C2-C3-C4 -127°; C2-C3-C4-C5 -51°; C8-C10-C11-F12 -173° | 4.6
5: C1-C2-C3-C4 118°; C2-C3-C4-C5 71°; C8-C10-C11-F12 60° | 5.3

**C=CC[C@H]1C(=O)NC(=O)[C@@H]1CO**

1: C1-C2-C3-C4 117°; C2-C3-C4-C5 176°; C8-C10-C11-O12 -58°; C10-C11-O12-H23 80° | 0.0
2: C1-C2-C3-C4 100°; C2-C3-C4-C5 -64°; C8-C10-C11-O12 66°; C10-C11-O12-H23 -52°; hydrogen bond O12-H···O9 2.11 Å | 2.1
3: C1-C2-C3-C4 116°; C2-C3-C4-C5 176°; C8-C10-C11-O12 -65°; C10-C11-O12-H23 165° | 3.2
4: C1-C2-C3-C4 -114°; C2-C3-C4-C5 178°; C8-C10-C11-O12 -56°; C10-C11-O12-H23 80° | 4.7
5: C1-C2-C3-C4 -113°; C2-C3-C4-C5 -59°; C8-C10-C11-O12 179°; C10-C11-O12-H23 -178° | 5.4